**Calculated conformers (gas phase, atoms numbered as in the SMILES, hydrogens last, from a machine-learned potential, ±0.004 eV)**

**COC(=O)[C@H](CCO)c1cc(C(F)(F)F)[nH]n1**

| conformer | shape | energy above the lowest (eV) |
| --- | --- | --- |
| 1 | C1-O2-C3-O4 -1°; O2-C3-C5-C6 -96°; C3-C5-C6-C7 163°; C5-C6-C7-O8 71°; C6-C7-O8-H26 -68°; hydrogen bond O8-H···N17 2.09 Å | 0.000 |
| 2 | C1-O2-C3-O4 2°; O2-C3-C5-C6 -171°; C3-C5-C6-C7 68°; C5-C6-C7-O8 59°; C6-C7-O8-H26 -178° | 0.034 |
| 3 | C1-O2-C3-O4 0°; O2-C3-C5-C6 -39°; C3-C5-C6-C7 -70°; C5-C6-C7-O8 52°; C6-C7-O8-H26 58° | 0.040 |
| 4 | C1-O2-C3-O4 0°; O2-C3-C5-C6 -98°; C3-C5-C6-C7 170°; C5-C6-C7-O8 -63°; C6-C7-O8-H26 -66° | 0.050 |

**COC(=O)[C@H](CCc1cccc(F)n1)c1ccc2ccncc2c1**

| conformer | shape | energy above the lowest (eV) |
| --- | --- | --- |
| 1 | C1-O2-C3-O4 2°; O2-C3-C5-C6 -153°; C3-C5-C6-C7 173°; C5-C6-C7-C8 -69°; C6-C7-C8-C9 -92° | 0.000 |
| 2 | C1-O2-C3-O4 0°; O2-C3-C5-C6 -112°; C3-C5-C6-C7 -60°; C5-C6-C7-C8 -68°; C6-C7-C8-C9 135° | 0.004 |
| 3 | C1-O2-C3-O4 -1°; O2-C3-C5-C6 -153°; C3-C5-C6-C7 78°; C5-C6-C7-C8 -65°; C6-C7-C8-C9 -90° | 0.016 |
| 4 | C1-O2-C3-O4 2°; O2-C3-C5-C6 -150°; C3-C5-C6-C7 63°; C5-C6-C7-C8 178°; C6-C7-C8-C9 103° | 0.027 |
| 5 | C1-O2-C3-O4 2°; O2-C3-C5-C6 -147°; C3-C5-C6-C7 63°; C5-C6-C7-C8 178°; C6-C7-C8-C9 103° | 0.037 |

**COC(=O)[C@H](CN(CO)COc1ccc(C#N)[nH]1)Sc1c[nH]cn1**

| conformer | shape | energy above the lowest (eV) |
| --- | --- | --- |
| 1 | C1-O2-C3-O4 -1°; O2-C3-C5-C6 -78°; C3-C5-C6-N7 -44°; C5-C6-N7-C8 -68°; C6-N7-C8-O9 108°; hydrogen bond O9-H···O4 2.07 Å; hydrogen bond N18-H···O9 1.89 Å | 0.000 |
| 2 | C1-O2-C3-O4 -7°; O2-C3-C5-C6 53°; C3-C5-C6-N7 61°; C5-C6-N7-C8 -139°; C6-N7-C8-O9 -68°; hydrogen bond N18-H···O4 1.87 Å | 0.074 |
| 3 | C1-O2-C3-O4 -169°; O2-C3-C5-C6 -142°; C3-C5-C6-N7 70°; C5-C6-N7-C8 -117°; C6-N7-C8-O9 159°; hydrogen bond N18-H···N24 2.00 Å | 0.149 |
| 4 | C1-O2-C3-O4 7°; O2-C3-C5-C6 -161°; C3-C5-C6-N7 80°; C5-C6-N7-C8 -66°; C6-N7-C8-O9 -61°; hydrogen bond O9-H···O4 1.98 Å | 0.156 |
| 5 | C1-O2-C3-O4 6°; O2-C3-C5-C6 -144°; C3-C5-C6-N7 64°; C5-C6-N7-C8 -130°; C6-N7-C8-O9 -75°; hydrogen bond N18-H···O9 1.91 Å | 0.293 |

**COC(=O)[C@H](CNC(C)=O)NNc1cc(S)on1**

| conformer | shape | energy above the lowest (eV) |
| --- | --- | --- |
| 1 | C1-O2-C3-O4 1°; O2-C3-C5-C6 -56°; C3-C5-C6-N7 176°; C5-C6-N7-C8 -79°; C6-N7-C8-C9 176°; hydrogen bond N7-H···N18 2.13 Å | 0.000 |
| 2 | C1-O2-C3-O4 -9°; O2-C3-C5-C6 -75°; C3-C5-C6-N7 -65°; C5-C6-N7-C8 90°; C6-N7-C8-C9 -179° | 0.052 |
| 3 | C1-O2-C3-O4 1°; O2-C3-C5-C6 174°; C3-C5-C6-N7 -61°; C5-C6-N7-C8 -90°; C6-N7-C8-C9 173°; hydrogen bond N12-H···O10 2.23 Å | 0.100 |
| 4 | C1-O2-C3-O4 1°; O2-C3-C5-C6 -61°; C3-C5-C6-N7 173°; C5-C6-N7-C8 -77°; C6-N7-C8-C9 168° | 0.111 |
| 5 | C1-O2-C3-O4 0°; O2-C3-C5-C6 -62°; C3-C5-C6-N7 180°; C5-C6-N7-C8 -133°; C6-N7-C8-C9 177° | 0.120 |

**COC(=O)[C@H](CO)[C@](CC(C)(C)C)(Oc1nnns1)S(N)(=O)=O**

| conformer | shape | energy above the lowest (eV) |
| --- | --- | --- |
| 1 | C1-O2-C3-O4 0°; O2-C3-C5-C6 20°; C3-C5-C6-O7 -64°; C5-C6-O7-H30 62°; C3-C5-C8-C9 67°; hydrogen bond N21-H···N16 2.19 Å | 0.000 |
| 2 | C1-O2-C3-O4 1°; O2-C3-C5-C6 -150°; C3-C5-C6-O7 56°; C5-C6-O7-H30 -79°; C3-C5-C8-C9 68° | 0.028 |
| 3 | C1-O2-C3-O4 0°; O2-C3-C5-C6 -150°; C3-C5-C6-O7 162°; C5-C6-O7-H30 -39°; C3-C5-C8-C9 57°; hydrogen bond N21-H···O7 2.00 Å | 0.098 |
| 4 | C1-O2-C3-O4 0°; O2-C3-C5-C6 -142°; C3-C5-C6-O7 65°; C5-C6-O7-H30 -172°; C3-C5-C8-C9 58°; hydrogen bond N21-H···N16 2.07 Å | 0.134 |
| 5 | C1-O2-C3-O4 1°; O2-C3-C5-C6 -35°; C3-C5-C6-O7 129°; C5-C6-O7-H30 170°; C3-C5-C8-C9 55°; hydrogen bond N21-H···O7 1.97 Å; hydrogen bond N21-H···N16 2.14 Å | 0.196 |

**COC(=O)[C@H](CO)[C@@](CC(C)(C)C)(Oc1nnns1)S(N)(=O)=O**

| conformer | shape | energy above the lowest (eV) |
| --- | --- | --- |
| 1 | C1-O2-C3-O4 -6°; O2-C3-C5-C6 56°; C3-C5-C6-O7 -168°; C5-C6-O7-H30 90°; C3-C5-C8-C9 -160°; hydrogen bond O7-H···O23 2.04 Å; hydrogen bond N21-H···N16 2.08 Å | 0.000 |
| 2 | C1-O2-C3-O4 -6°; O2-C3-C5-C6 1°; C3-C5-C6-O7 67°; C5-C6-O7-H30 -73°; C3-C5-C8-C9 -166° | 0.047 |
| 3 | C1-O2-C3-O4 -4°; O2-C3-C5-C6 63°; C3-C5-C6-O7 73°; C5-C6-O7-H30 69°; C3-C5-C8-C9 67° | 0.179 |
| 4 | C1-O2-C3-O4 -1°; O2-C3-C5-C6 35°; C3-C5-C6-O7 159°; C5-C6-O7-H30 98°; C3-C5-C8-C9 -53°; hydrogen bond O7-H···O22 2.00 Å; hydrogen bond N21-H···O7 2.04 Å | 0.200 |
| 5 | C1-O2-C3-O4 2°; O2-C3-C5-C6 165°; C3-C5-C6-O7 -45°; C5-C6-O7-H30 72°; C3-C5-C8-C9 -175°; hydrogen bond O7-H···O4 2.01 Å; hydrogen bond N21-H···O7 2.22 Å | 0.201 |